# Reaction thermochemistry, computed (gas phase, 298.15 K, from a machine-learned potential, ±0.8 kcal/mol)

{"reaction": "N#CCCCOC=O + ClCl → N#CCC(Cl)COC=O + Cl", "reaction_enthalpy_kcal_per_mol": -27.6}
{"reaction": "N#CCCCOC=O + C → C#N + CCCCOC=O", "reaction_enthalpy_kcal_per_mol": 9.7}
{"reaction": "N#CCCCOC=O + C → CCCC#N + COC=O", "reaction_enthalpy_kcal_per_mol": 4.6}
{"reaction": "N#CCCCOC=O + OO → N#CCCCOC(=O)O + O", "reaction_enthalpy_kcal_per_mol": -81.4}
{"reaction": "C=CCNC(C(=O)O)N(C)C + O → CC(O)CNC(C(=O)O)N(C)C", "reaction_enthalpy_kcal_per_mol": -14.6}
{"reaction": "C=CCNC(C(=O)O)N(C)C + Br → CN(C)C(NCCCBr)C(=O)O", "reaction_enthalpy_kcal_per_mol": -16.8}
{"reaction": "C=CCNC(C(=O)O)N(C)C + Cl → CC(Cl)CNC(C(=O)O)N(C)C", "reaction_enthalpy_kcal_per_mol": -17.2}
{"reaction": "C=CCNC(C(=O)O)N(C)C + C=CC=C → CN(C)C(NCC1CC=CCC1)C(=O)O", "reaction_enthalpy_kcal_per_mol": -39.3}
{"reaction": "C#Cc1cccc2ccc(OC(C)=O)cc12 + O[N+](=O)[O-] → C#Cc1cc([N+](=O)[O-])cc2ccc(OC(C)=O)cc12 + O", "reaction_enthalpy_kcal_per_mol": -29.9}
{"reaction": "C#Cc1cccc2ccc(OC(C)=O)cc12 + O[N+](=O)[O-] → C#Cc1cccc2cc([N+](=O)[O-])c(OC(C)=O)cc12 + O", "reaction_enthalpy_kcal_per_mol": -26.3}
{"reaction": "C#Cc1cccc2ccc(OC(C)=O)cc12 + C → C#C + CC(=O)Oc1ccc2cccc(C)c2c1", "reaction_enthalpy_kcal_per_mol": 8.4}
{"reaction": "C#Cc1cccc2ccc(OC(C)=O)cc12 + C → C#Cc1cccc2ccc(OC=O)cc12 + CC", "reaction_enthalpy_kcal_per_mol": 10.3}
{"reaction": "C=CCOC(=O)c1cccc(C(F)(F)F)c1 + O → CC(O)COC(=O)c1cccc(C(F)(F)F)c1", "reaction_enthalpy_kcal_per_mol": -14.1}
{"reaction": "C=CCOC(=O)c1cccc(C(F)(F)F)c1 + Br → O=C(OCCCBr)c1cccc(C(F)(F)F)c1", "reaction_enthalpy_kcal_per_mol": -18.1}
{"reaction": "C=CCOC(=O)c1cccc(C(F)(F)F)c1 + Cl → CC(Cl)COC(=O)c1cccc(C(F)(F)F)c1", "reaction_enthalpy_kcal_per_mol": -17.9}
{"reaction": "C=CCOC(=O)c1cccc(C(F)(F)F)c1 + C → C=C + CCOC(=O)c1cccc(C(F)(F)F)c1", "reaction_enthalpy_kcal_per_mol": 3.2}
{"reaction": "CS(=O)(=O)c1cccc2cc(S)[nH]c12 + ClCl → CS(=O)(=O)c1ccc(Cl)c2cc(S)[nH]c12 + Cl", "reaction_enthalpy_kcal_per_mol": -29.5}
{"reaction": "CS(=O)(=O)c1cccc2cc(S)[nH]c12 + ClCl → O=S(=O)(CCl)c1cccc2cc(S)[nH]c12 + Cl", "reaction_enthalpy_kcal_per_mol": -23.5}
{"reaction": "CS(=O)(=O)c1cccc2cc(S)[nH]c12 + O[N+](=O)[O-] → CS(=O)(=O)c1ccc([N+](=O)[O-])c2cc(S)[nH]c12 + O", "reaction_enthalpy_kcal_per_mol": -28.6}
{"reaction": "CS(=O)(=O)c1cccc2cc(S)[nH]c12 + O[N+](=O)[O-] → CS(=O)(=O)c1cccc2c([N+](=O)[O-])c(S)[nH]c12 + O", "reaction_enthalpy_kcal_per_mol": -31.5}
{"reaction": "CCC1CCC(C(C)=O)C(N(C)C)C1 + ClCl → CCC1CC(N(C)C)C(C(C)=O)CC1Cl + Cl", "reaction_enthalpy_kcal_per_mol": -32.6}
{"reaction": "CCC1CCC(C(C)=O)C(N(C)C)C1 + NO → CCC1CCC(C(C)=NO)C(N(C)C)C1 + O", "reaction_enthalpy_kcal_per_mol": -9.1}
{"reaction": "CCC1CCC(C(C)=O)C(N(C)C)C1 + C#N → CCC1CCC(C(C)(O)C#N)C(N(C)C)C1", "reaction_enthalpy_kcal_per_mol": -15.6}
{"reaction": "CCC1CCC(C(C)=O)C(N(C)C)C1 + C → CC=O + CCC1CCC(C)C(N(C)C)C1", "reaction_enthalpy_kcal_per_mol": 10.1}